Tautomeric equilibria (calculated, gas phase, 298.15 K, ±0.4 to 1 kcal/mol):

tautomer A	tautomer B	ΔH (A to B) (kcal/mol)	ΔG (A to B) (kcal/mol)	B at equilibrium (%)
COC(=O)C1CSCC(P(C)C)C1	COC(O)=C1CSCC(P(C)C)C1	27.8	26.8	<1
COC(=O)C1Cc2ccccc2N(CSc2noc(C)c2F)CO1	COC(O)=C1Cc2ccccc2N(CSc2noc(C)c2F)CO1	23.9	24.1	<1
COC(=O)C1NC(C)(C(=O)Nc2ncon2)SCCC1C	COC(=O)C1NC(C)(C(O)=Nc2ncon2)SCCC1C	7.4	7.8	<1
COC(=O)C1NC(C)(C(=O)Nc2ncon2)SCCC1C	COC(O)=C1NC(C)(C(O)=Nc2ncon2)SCCC1C	33.3	34.0	<1
COC(=O)C1NC(C)(C(=O)Nc2ncon2)SCCC1C	COC(=O)C1NC(C)(C(=O)N=c2nco[nH]2)SCCC1C	16.3	16.1	<1
COC(=O)C1NCCC1CNc1nc(SC)oc1O	COC(O)=C1NCCC1CNc1nc(SC)oc1O	26.4	25.6	<1
COC(=O)C1OCCS1	COC(O)=C1OCCS1	26.3	25.6	<1
COC(=O)C1SCC(C)(S)C1(N)C=O	COC(O)=C1SCC(C)(S)C1(N)C=O	18.0	18.4	<1
COC(=O)C=Cc1nc(O)nnc1S(N)(=O)=O	COC(=O)C=Cc1nc(=O)[nH]nc1S(N)(=O)=O	-1.9	-2.2	97
COC(=O)C=Cc1nc(O)nnc1S(N)(=O)=O	COC(=O)C=Cc1[nH]c(=O)nnc1S(N)(=O)=O	7.9	7.5	<1
COC(=O)CC(=O)N(C)c1cnno1	COC(O)=CC(=O)N(C)c1cnno1	9.3	10.4	<1
COC(=O)CC(=O)N(C)c1cnno1	COC(=O)C=C(O)N(C)c1cnno1	5.5	6.3	<1
COC(=O)CC(C)(C)c1cccc(S(C)(=O)=O)c1	COC(O)=CC(C)(C)c1cccc(S(C)(=O)=O)c1	26.0	25.6	<1
COC(=O)CC(C)(C)c1cccc2n[nH]cc12	COC(O)=CC(C)(C)c1cccc2[nH]ncc12	21.9	21.9	<1
COC(=O)CC(C)(C)c1cccc2n[nH]cc12	COC(=O)CC(C)(C)c1cccc2[nH]ncc12	-4.3	-4.4	>99
COC(=O)CC(C)(C)c1cccc2n[nH]cc12	COC(O)=CC(C)(C)c1cccc2n[nH]cc12	25.3	24.9	<1